## Bond dissociation enthalpies, calculated (gas phase, 298.15 K, ±0.017 eV)

### B(CC1CC1)C1CCC1

| bond | radicals formed | bond dissociation enthalpy (eV) |
| --- | --- | --- |
| C-B | [BH]C1CCC1 + [CH2]C1CC1 | 4.294 |
| C-C | [CH2]BC1CCC1 + [CH]1CC1 | 3.919 |
| C-B | [BH]CC1CC1 + [CH]1CCC1 | 4.400 |
| B-H | [B](CC1CC1)C1CCC1 + [H] (hydrogen atom) | 4.480 |
| C-H | B([CH]C1CC1)C1CCC1 + [H] (hydrogen atom) | 3.730 |
| C-H | B(C[C]1CC1)C1CCC1 + [H] (hydrogen atom) | 4.558 |
| C-H | B(CC1[CH]C1)C1CCC1 + [H] (hydrogen atom) | 4.703 |
| C-H | B(CC1CC1)[C]1CCC1 + [H] (hydrogen atom) | 3.767 |
| C-H | B(CC1CC1)C1[CH]CC1 + [H] (hydrogen atom) | 4.065 |
| C-H | B(CC1CC1)C1C[CH]C1 + [H] (hydrogen atom) | 4.302 |

### BC

| bond | radicals formed | bond dissociation enthalpy (eV) |
| --- | --- | --- |
| C-B | [BH2] + [CH3] (methyl radical) | 4.565 |
| B-H | [BH]C + [H] (hydrogen atom) | 4.519 |
| C-H | B[CH2] + [H] (hydrogen atom) | 4.102 |

### BCB(O)O

| bond | radicals formed | bond dissociation enthalpy (eV) |
| --- | --- | --- |
| C-B | [BH2] + [CH2]B(O)O | 4.463 |
| C-B | B[CH2] + O[B]O | 4.285 |
| B-O | BC[B]O + [OH] (hydroxyl radical) | 6.451 |
| B-H | [BH]CB(O)O + [H] (hydrogen atom) | 4.511 |
| C-H | B[CH]B(O)O + [H] (hydrogen atom) | 4.061 |
| O-H | BCB([O])O + [H] (hydrogen atom) | 4.950 |

### BCBr

| bond | radicals formed | bond dissociation enthalpy (eV) |
| --- | --- | --- |
| C-B | [BH2] + [CH2]Br | 4.436 |
| C-Br | B[CH2] + [Br] (bromine atom) | 2.653 |
| B-H | [BH]CBr + [H] (hydrogen atom) | 4.462 |
| C-H | B[CH]Br + [H] (hydrogen atom) | 3.756 |

### BCC

| bond | radicals formed | bond dissociation enthalpy (eV) |
| --- | --- | --- |
| C-B | [BH2] + [CH2]C (ethyl radical) | 4.418 |
| C-C | B[CH2] + [CH3] (methyl radical) | 3.475 |
| B-H | [BH]CC + [H] (hydrogen atom) | 4.507 |
| C-H | B[CH]C + [H] (hydrogen atom) | 3.817 |
| C-H | BC[CH2] + [H] (hydrogen atom) | 4.336 |

### BCC#N

| bond | radicals formed | bond dissociation enthalpy (eV) |
| --- | --- | --- |
| C-B | [BH2] + [CH2]C#N | 4.239 |
| C-C | B[CH2] + [C]#N | 4.901 |
| B-H | [BH]CC#N + [H] (hydrogen atom) | 4.596 |
| C-H | B[CH]C#N + [H] (hydrogen atom) | 3.819 |

### BCC(C)(C)C

| bond | radicals formed | bond dissociation enthalpy (eV) |
| --- | --- | --- |
| C-B | [BH2] + [CH2]C(C)(C)C | 4.481 |
| C-C | B[CH2] + C[C](C)C (tert-butyl radical) | 3.370 |
| C-C | BC[C](C)C + [CH3] (methyl radical) | 3.768 |
| B-H | [BH]CC(C)(C)C + [H] (hydrogen atom) | 4.490 |
| C-H | B[CH]C(C)(C)C + [H] (hydrogen atom) | 3.905 |
| C-H | BCC([CH2])(C)C + [H] (hydrogen atom) | 4.440 |

### BCC(C)=O

| bond | radicals formed | bond dissociation enthalpy (eV) |
| --- | --- | --- |
| C-B | [BH2] + [CH2]C(C)=O | 4.289 |
| C-C | B[CH2] + C[C]=O (acetyl radical) | 3.298 |
| C-C | BC[C]=O + [CH3] (methyl radical) | 3.652 |
| B-H | [BH]CC(C)=O + [H] (hydrogen atom) | 4.534 |
| C-H | B[CH]C(C)=O + [H] (hydrogen atom) | 3.955 |
| C-H | BCC([CH2])=O + [H] (hydrogen atom) | 4.196 |